Conformers (calculated, isolated molecules, atoms numbered as in the SMILES, hydrogens last, ±0.004 eV):

N#CCCc1cccc(C(=O)O)c1

conformer: shape | ΔE (eV)
1: C2-C3-C4-C5 64°; C3-C4-C5-C6 -91°; C8-C9-C10-O11 180°; C9-C10-O12-H21 -180° | 0.000
2: C2-C3-C4-C5 -65°; C3-C4-C5-C6 89°; C8-C9-C10-O11 1°; C9-C10-O12-H21 180° | 0.010
3: C2-C3-C4-C5 -179°; C3-C4-C5-C6 92°; C8-C9-C10-O11 -179°; C9-C10-O12-H21 -180° | 0.018
4: C2-C3-C4-C5 -180°; C3-C4-C5-C6 91°; C8-C9-C10-O11 0°; C9-C10-O12-H21 -180° | 0.021

N#CCCc1cccc([N+](=O)[O-])c1

1: C2-C3-C4-C5 -64°; C3-C4-C5-C6 88°; C8-C9-N10-O11 -178° | 0.000
2: C2-C3-C4-C5 -180°; C3-C4-C5-C6 90°; C8-C9-N10-O11 2° | 0.028
3: C2-C3-C4-C5 62°; C3-C4-C5-C6 83°; C8-C9-N10-O11 175° | 0.035

N#CCc1cccc(B(O)O)c1

1: C2-C3-C4-C5 4°; C7-C8-B9-O10 -179°; C8-B9-O10-H18 -180°; C8-B9-O11-H19 0° | 0.000
2: C2-C3-C4-C5 95°; C7-C8-B9-O10 178°; C8-B9-O10-H18 180°; C8-B9-O11-H19 -1° | 0.035
3: C2-C3-C4-C5 81°; C7-C8-B9-O10 -170°; C8-B9-O10-H18 3°; C8-B9-O11-H19 -179° | 0.044

N#CCc1cccc(C=[N+]=[N-])c1

1: C2-C3-C4-C5 84°; C7-C8-C9-N10 179° | 0.000
2: C2-C3-C4-C5 92°; C7-C8-C9-N10 0° | 0.000

N#CCc1cccc(CS)c1

1: C2-C3-C4-C5 -175°; C7-C8-C9-S10 -72°; C8-C9-S10-H19 -57° | 0.000
2: C2-C3-C4-C5 87°; C7-C8-C9-S10 109°; C8-C9-S10-H19 -55° | 0.023
3: C2-C3-C4-C5 95°; C7-C8-C9-S10 94°; C8-C9-S10-H19 180° | 0.047
4: C2-C3-C4-C5 84°; C7-C8-C9-S10 -90°; C8-C9-S10-H19 180° | 0.062

N#Cc1ccc(Cc2cccc(C#N)c2)cc1

1: C5-C6-C7-C8 56°; C6-C7-C8-C9 58° | 0.000
2: C5-C6-C7-C8 -141°; C6-C7-C8-C9 -114° | 0.009
3: C5-C6-C7-C8 70°; C6-C7-C8-C9 -109° | 0.011
4: C5-C6-C7-C8 7°; C6-C7-C8-C9 84° | 0.014